Calculated proton affinities (isolated molecules, 298.15 K, machine-learned potential, ±2 kJ/mol):

C=CC(OC=N)[N+](=O)[O-]:

ion formed: atom | proton affinity (kJ/mol)
C=CC(OC=[NH2+])[N+](=O)[O-]: N | 883
C=CC([OH+]C=N)[N+](=O)[O-]: O | 720

Oc1cccc(F)n1:

Oc1cccc(F)[nH+]1: N | 869
[OH2+]c1cccc(F)n1: O | 712